# Heats of reaction, calculated (isolated molecules, 298.15 K, from a machine-learned potential, ±0.6 kcal/mol)

reaction                                                     type                                             ΔH (kcal/mol)  ΔG (kcal/mol)
Sc1nc(Cl)cs1 + O[N+](=O)[O-] → O=[N+]([O-])c1sc(S)nc1Cl + O  nitration of the aromatic ring with nitric acid  -20.9          -19.5
C#Cc1ccc(S)nn1 + [H][H] → C=Cc1ccc(S)nn1                     hydrogenation of the C#C bond to C=C             -44.4          -35.6
C#Cc1cccnn1 + [H][H] → C=Cc1cccnn1                           hydrogenation of the C#C bond to C=C             -44.3          -35.6
C=Cc1ccc(F)nn1 + C → C=C + Cc1ccc(F)nn1                      exchange of groups with methane                  6.0            4.6